Deprotonation enthalpies, calculated (gas phase, 298.15 K, ±0.02 eV)

C#CCC(C)C#C:

ion formed	atom	deprotonation enthalpy (eV)
[C-]#CCC(C)C#C	C	16.312
[C-]#CC(C)CC#C	C	16.315

C#CCC(C)C(=O)OC:

ion formed	atom	deprotonation enthalpy (eV)
C#CC[C-](C)C(=O)OC	C	15.972
[C-]#CCC(C)C(=O)OC	C	16.318

C#CCC(C)C(C)(C)C:

ion formed	atom	deprotonation enthalpy (eV)
[C-]#CCC(C)C(C)(C)C	C	16.416

C#CCC(C)C(C)=O:

ion formed	atom	deprotonation enthalpy (eV)
C#CCC(C)C([CH2-])=O	C	15.686
C#CC[C-](C)C(C)=O	C	15.803
[C-]#CCC(C)C(C)=O	C	16.170

C#CCC(C)C(N)=O:

ion formed	atom	deprotonation enthalpy (eV)
C#CCC(C)C([NH-])=O	N	15.428
[C-]#CCC(C)C(N)=O	C	15.873
C#CC[C-](C)C(N)=O	C	16.120

C#CCC(C)C1CC1:

ion formed	atom	deprotonation enthalpy (eV)
[C-]#CCC(C)C1CC1	C	16.456